Effects of one substituent, calculated (gas phase, 298.15 K, ±0.5 kcal/mol):

Bond dissociation enthalpy

substituent     molecule                         product                                     bond dissociation enthalpy (kcal/mol)
amino           NCCCc1ccc([N+](=O)[O-])cc1       [CH2]N + [CH2]Cc1ccc([N+](=O)[O-])cc1       83.6
carboxy         O=C(O)CCCc1ccc([N+](=O)[O-])cc1  [CH2]C(=O)O + [CH2]Cc1ccc([N+](=O)[O-])cc1  87.1
hydroxy         O=[N+]([O-])c1ccc(CCCO)cc1       [CH2]Cc1ccc([N+](=O)[O-])cc1 + [CH2]O       87.8
carbamoyl       NC(=O)CCCc1ccc([N+](=O)[O-])cc1  [CH2]C(N)=O + [CH2]Cc1ccc([N+](=O)[O-])cc1  88.0
allyl           C=CCCCCc1ccc([N+](=O)[O-])cc1    [CH2]CC=C + [CH2]Cc1ccc([N+](=O)[O-])cc1    90.1
H               CCCc1ccc([N+](=O)[O-])cc1        [CH3] + [CH2]Cc1ccc([N+](=O)[O-])cc1        90.3
methylsulfinyl  CS(=O)CCCc1ccc([N+](=O)[O-])cc1  [CH2]S(C)=O + [CH2]Cc1ccc([N+](=O)[O-])cc1  91.5

substituent     molecule                       product                              bond dissociation enthalpy (kcal/mol)
chloro          CC(=O)OC(CCl)c1ccco1           CC([O])=O + ClC[CH]c1ccco1           72.5
formyl          CC(=O)OC(CC=O)c1ccco1          CC([O])=O + O=CC[CH]c1ccco1          73.1
isopropenyl     C=C(C)CC(OC(C)=O)c1ccco1       C=C(C)C[CH]c1ccco1 + CC([O])=O       73.8
cyano           CC(=O)OC(CC#N)c1ccco1          CC([O])=O + N#CC[CH]c1ccco1          73.8
H               CC(=O)OC(C)c1ccco1             CC([O])=O + C[CH]c1ccco1             74.0
hydroxy         CC(=O)OC(CO)c1ccco1            CC([O])=O + OC[CH]c1ccco1            74.8
4-methylphenyl  CC(=O)OC(Cc1ccc(C)cc1)c1ccco1  CC([O])=O + Cc1ccc(C[CH]c2ccco2)cc1  75.4

Deprotonation enthalpy

substituent      molecule                        product                             deprotonation enthalpy (kcal/mol)
nitro            CC(=O)OC(O)C(=O)OC[N+](=O)[O-]  CC(=O)OC(O)C(=O)O[CH-][N+](=O)[O-]  340.3
formyl           CC(=O)OC(O)C(=O)OCC=O           CC(=O)OC(O)C(=O)O[CH-]C=O           342.0
acetyl           CC(=O)COC(=O)C(O)OC(C)=O        CC(=O)[CH-]OC(=O)C(O)OC(C)=O        345.1
carboxy          CC(=O)OC(O)C(=O)OCC(=O)O        CC(=O)OC(O)C(=O)O[CH-]C(=O)O        353.0
methylsulfonyl   CC(=O)OC(O)C(=O)OCS(C)(=O)=O    CC(=O)OC(O)C(=O)O[CH-]S(C)(=O)=O    355.2
cyano            CC(=O)OC(O)C(=O)OCC#N           CC(=O)OC(O)C(=O)O[CH-]C#N           355.3
methoxycarbonyl  COC(=O)COC(=O)C(O)OC(C)=O       COC(=O)[CH-]OC(=O)C(O)OC(C)=O       356.3
carbamoyl        CC(=O)OC(O)C(=O)OCC(N)=O        CC(=O)OC(O)C(=O)O[CH-]C(N)=O        359.2